**Enthalpies of isomers of C12H14N2O6, calculated (gas phase, 298.15 K, ±0.013 eV)**

isomer,enthalpy above the lowest of these (eV)
CN(/C=N\OC(=O)O)c1ccc(C(=O)O)cc1CCO,0.030
CN(/C=N/OC(=O)O)c1ccc(C(=O)O)cc1CCO,0.000